## Heats of reaction, calculated (isolated molecules, 298.15 K, ±0.03 eV)

reaction: heat of reaction (eV); ΔG (eV); log10 K
C=CC1CCCC(Br)O1 + water, O → CC(O)C1CCCC(Br)O1: -0.635; -0.140; 2.4
C=CC1CCCC(Br)O1 + bromine, BrBr → BrCC(Br)C1CCCC(Br)O1: -1.243; -0.721; 12.2
C=CC1CCCC(Br)O1 + 1,3-butadiene, C=CC=C → BrC1CCCC(C2CC=CCC2)O1: -1.620; -0.965; 16.3
C=CC1CCCC(Br)O1 + chlorine, ClCl → C=CC1OC(Br)CCC1Cl + hydrogen chloride, Cl: -1.302; -1.277; 21.6
CC(CCCc1ccccc1)C(F)(F)F + nitric acid, O[N+](=O)[O-] → CC(CCCc1cccc([N+](=O)[O-])c1)C(F)(F)F + water, O: -1.335; -1.257; 21.2
CC(CCCc1ccccc1)C(F)(F)F + chlorine, ClCl → CC(CCCc1cccc(Cl)c1)C(F)(F)F + hydrogen chloride, Cl: -1.286; -1.250; 21.1
CC(CCCc1ccccc1)C(F)(F)F + chlorine, ClCl → CC(CCCc1ccc(Cl)cc1)C(F)(F)F + hydrogen chloride, Cl: -1.272; -1.241; 21.0
CC(CCCc1ccccc1)C(F)(F)F + methane, C → CC(C)CCCc1ccccc1 + fluoroform, FC(F)F: 0.437; 0.344; -5.8
COCNc1cccc(C(C)C)c1 + chlorine, ClCl → CC(C)c1cccc(NCOCCl)c1 + hydrogen chloride, Cl: -1.365; -1.318; 22.3
COCNc1cccc(C(C)C)c1 + methane, C → ethane, CC + CCc1cccc(NCOC)c1: 0.171; 0.116; -2.0
COCNc1cccc(C(C)C)c1 + nitric acid, O[N+](=O)[O-] → COCNc1cc(C(C)C)ccc1[N+](=O)[O-] + water, O: -1.388; -1.314; 22.2
COCNc1cccc(C(C)C)c1 + chlorine, ClCl → COCNc1cc(Cl)cc(C(C)C)c1 + hydrogen chloride, Cl: -1.305; -1.274; 21.5